Relaxed molecules: calculated positions (Å); atoms in no particular order

atom x y z
H1 0.456 4.079 0.455
C2 -2.473 -2.114 0.370
O3 0.167 -3.764 -2.959
C4 2.393 1.376 -0.476
H5 -1.338 -4.008 -1.026
H6 -4.031 -1.056 1.399
H7 0.228 -3.838 -0.270
C8 0.185 0.732 2.129
H9 1.605 2.211 2.214
H10 0.812 -1.321 0.499
C11 -0.568 -3.281 -0.773
H12 3.266 1.597 0.139
H13 2.585 1.741 -1.487
C14 -2.970 -1.112 1.199
H15 -0.164 0.655 -0.992
C16 -0.064 1.719 -0.800
C17 1.342 3.565 0.078
H18 -2.494 0.593 2.410
C19 1.136 2.046 0.090
H20 1.533 3.910 -0.938
H21 2.268 0.295 -0.527
C22 -2.108 -0.187 1.768
C23 -0.737 -0.242 1.504
C24 -1.108 -2.199 0.115
O25 0.388 -1.640 -2.283
H26 0.069 2.215 -1.763
H27 0.227 0.687 3.213
C28 0.972 1.639 1.538
H29 -0.991 2.082 -0.354
H30 2.191 3.850 0.700
H31 -3.148 -2.834 -0.072
C32 0.034 -2.766 -2.059
H33 0.584 -3.372 -3.737
C34 -0.251 -1.264 0.692

SMILES: CC(C)(C)/C=C\c1cccc(CC(=O)O)c1

atom x y z
H1 0.042 -2.265 0.379
H2 -0.596 0.008 1.528
C3 -0.054 -1.753 -0.581
C4 1.777 -0.127 0.005
H5 -1.085 -1.851 -0.919
C6 -0.919 1.840 0.378
C7 0.329 -0.287 -0.442
H8 0.198 0.201 -1.412
H9 0.593 -2.262 -1.295
H10 1.931 -0.585 0.983
H11 2.053 0.925 0.079
H12 -2.615 0.733 0.682
H13 -0.491 2.395 -0.446
C14 -0.599 0.407 0.517
N15 -1.899 0.813 -0.029
H16 2.456 -0.609 -0.698
H17 -1.122 2.415 1.269

SMILES: CC(C)[C@H]1CN1

atom x y z
C1 0.817 -0.231 -0.866
H2 -1.351 -2.053 0.925
F3 0.800 0.852 4.004
H4 1.515 -0.045 -0.063
H5 2.160 0.465 -2.382
H6 -0.010 1.461 0.903
H7 -2.254 -1.531 -1.437
C8 1.187 0.043 -2.179
F9 2.021 0.500 2.265
C10 -0.239 1.093 1.901
C11 -1.291 -1.084 -1.645
H12 -0.977 1.759 2.348
C13 -0.764 -0.309 1.874
H14 -1.136 -0.691 2.816
H15 0.604 -0.021 -4.244
C16 1.005 1.235 2.737
C17 -0.434 -0.783 -0.580
H18 -1.604 -1.035 -3.762
F19 1.424 2.506 2.771
C20 -0.925 -0.804 -2.955
C21 0.315 -0.235 -3.224
C22 -0.866 -1.093 0.795

SMILES: FC(F)(F)C/C=C\c1ccccc1